# Isomers (calculated, isolated molecules, 298.15 K, from a machine-learned potential, ±0.9 kJ/mol)

## C10H17NS

isomer,enthalpy above the lowest of these (kJ/mol)
C1N[C@H]2CC[C@@H]3CC[C@H]3[C@@H]2CS1,0.0
C1N[C@H]2CC[C@H]3CC[C@H]3[C@@H]2CS1,1.4
C1N[C@H]2CC[C@H]3CC[C@@H]3[C@H]2CS1,15.0
C1N[C@H]2CC[C@H]3CC[C@@H]3[C@@H]2CS1,27.6

## C9H14O2S

isomer,enthalpy above the lowest of these (kJ/mol)
C=C[C@H](CC(C)=O)S/C=C\CO,0.0
C=C[C@H](CC(C)=O)S/C=C/CO,0.8

## C12H12N2

isomer,enthalpy above the lowest of these (kJ/mol)
C=C(/C=C/CC#N)c1ccc(N)cc1,0.0
C=C(/C=C\CC#N)c1ccc(N)cc1,5.7